Bond dissociation enthalpies (calculated, gas phase, 298.15 K, ±0.6 kcal/mol)

CC(=O)C1CCN(C(N)=O)C(=O)C1

| bond | radicals formed | bond dissociation enthalpy (kcal/mol) |
| --- | --- | --- |
| N-H | CC(=O)C1CCN(C([NH])=O)C(=O)C1 + hydrogen atom, [H] | 113.8 |
| C-N | CC(=O)C1CCN([C]=O)C(=O)C1 + amino radical, [NH2] | 103.6 |
| C-N | CC(=O)C1CC[N]C(=O)C1 + N[C]=O | 99.8 |
| C-H | CC(=O)C1[CH]CN(C(N)=O)C(=O)C1 + hydrogen atom, [H] | 98.1 |
| C-H | [CH2]C(=O)C1CCN(C(N)=O)C(=O)C1 + hydrogen atom, [H] | 96.4 |
| C-H | CC(=O)C1C[CH]N(C(N)=O)C(=O)C1 + hydrogen atom, [H] | 93.7 |
| C-H | CC(=O)C1[CH]C(=O)N(C(N)=O)CC1 + hydrogen atom, [H] | 92.5 |
| C-H | CC(=O)[C]1CCN(C(N)=O)C(=O)C1 + hydrogen atom, [H] | 87.4 |
| C-C | methyl radical, [CH3] + NC(=O)N1CCC([C]=O)CC1=O | 85.2 |
| C-C | acetyl radical, C[C]=O + NC(=O)N1CC[CH]CC1=O | 79.9 |

CC(=O)C1CCN(Cc2ccccc2)C(=O)C1

| bond | radicals formed | bond dissociation enthalpy (kcal/mol) |
| --- | --- | --- |
| C-H | CC(=O)C1CCN(Cc2cc[c]cc2)C(=O)C1 + hydrogen atom, [H] | 112.8 |
| C-H | CC(=O)C1CCN(Cc2c[c]ccc2)C(=O)C1 + hydrogen atom, [H] | 112.5 |
| C-H | CC(=O)C1CCN(Cc2[c]cccc2)C(=O)C1 + hydrogen atom, [H] | 112.5 |
| C-H | CC(=O)C1[CH]CN(Cc2ccccc2)C(=O)C1 + hydrogen atom, [H] | 99.1 |
| C-C | [CH2]N1CCC(C(C)=O)CC1=O + phenyl radical, [c]1ccccc1 | 97.0 |
| C-H | [CH2]C(=O)C1CCN(Cc2ccccc2)C(=O)C1 + hydrogen atom, [H] | 96.0 |
| C-H | CC(=O)C1[CH]C(=O)N(Cc2ccccc2)CC1 + hydrogen atom, [H] | 93.7 |
| C-H | CC(=O)C1C[CH]N(Cc2ccccc2)C(=O)C1 + hydrogen atom, [H] | 91.4 |
| C-H | CC(=O)C1CCN([CH]c2ccccc2)C(=O)C1 + hydrogen atom, [H] | 89.8 |
| C-H | CC(=O)[C]1CCN(Cc2ccccc2)C(=O)C1 + hydrogen atom, [H] | 88.8 |
| C-C | methyl radical, [CH3] + O=[C]C1CCN(Cc2ccccc2)C(=O)C1 | 85.0 |
| C-C | acetyl radical, C[C]=O + O=C1C[CH]CCN1Cc1ccccc1 | 82.1 |
| C-N | CC(=O)C1CC[N]C(=O)C1 + benzyl radical, [CH2]c1ccccc1 | 82.0 |